Calculated geometry (isolated molecules, Å, at the energy minimum):

27
C8H15BrN2O
H 1.93 0.86 -1.10
H 1.66 -1.71 1.78
C 0.81 -1.58 1.12
H 0.70 2.51 0.66
H 2.57 -0.75 -0.70
H -2.43 -0.73 1.13
H 1.23 0.53 1.15
C -1.46 -1.03 0.76
N 0.86 -0.76 -1.90
C 0.83 -0.20 0.44
H -0.82 -0.41 -3.06
O -1.06 0.32 -1.20
C -0.26 -0.02 -2.22
Br 0.36 1.82 -3.21
H -0.53 -1.01 2.71
H 0.86 -2.35 0.35
C -0.66 0.16 0.22
C -0.54 -1.64 1.82
H -0.83 -2.65 2.11
H -0.52 2.76 -0.59
N -1.02 1.34 0.92
H -0.77 3.40 1.05
H -1.60 -1.75 -0.05
C -0.37 2.57 0.47
H 1.40 -0.97 -2.72
C 1.66 -0.17 -0.83
H -2.03 1.45 0.88

Structure: CN[C@]12CCC[C@H]1CN[C@H](Br)O2